# Reaction enthalpies from bond strengths, calculated (gas phase, 298.15 K, bond dissociation enthalpies in kcal/mol, ±0.5 kcal/mol)

OCc1cnc(C2CC2)cn1 + methane (C) → CC(O)c1cnc(C2CC2)cn1 + hydrogen ([H][H]); broken C-H in OCc1cnc(C2CC2)cn1 78.8, C-H in methane (C) 104.7; formed C-C in CC(O)c1cnc(C2CC2)cn1 71.0, H-H in hydrogen ([H][H]) 104.1; ΔH 183.5 - 175.1 = 8.4 kcal/mol